## Bond strengths of CC(Cc1ccccc1)CC(C)(C)C (calculated, gas phase, 298.15 K, ±2 kJ/mol)

bond	radicals formed	bond dissociation enthalpy (kJ/mol)
C-C	C[CH]CC(C)(C)C + [CH2]c1ccccc1 (benzyl radical)	309
C-C	[CH2]C(C)Cc1ccccc1 + C[C](C)C (tert-butyl radical)	352
C-C	C[C](C)CC(C)Cc1ccccc1 + [CH3] (methyl radical)	354
C-C	[CH3] (methyl radical) + CC(C)(C)C[CH]Cc1ccccc1	360
C-C	C[CH]Cc1ccccc1 + [CH2]C(C)(C)C	361
C-H	CC([CH]c1ccccc1)CC(C)(C)C + [H] (hydrogen atom)	365
C-H	C[C](Cc1ccccc1)CC(C)(C)C + [H] (hydrogen atom)	398
C-H	CC([CH]C(C)(C)C)Cc1ccccc1 + [H] (hydrogen atom)	404
C-H	[CH2]C(Cc1ccccc1)CC(C)(C)C + [H] (hydrogen atom)	421
C-H	[CH2]C(C)(C)CC(C)Cc1ccccc1 + [H] (hydrogen atom)	426
C-C	[CH2]C(C)CC(C)(C)C + [c]1ccccc1 (phenyl radical)	431
C-H	CC(Cc1[c]cccc1)CC(C)(C)C + [H] (hydrogen atom)	467
C-H	CC(Cc1c[c]ccc1)CC(C)(C)C + [H] (hydrogen atom)	467
C-H	CC(Cc1cc[c]cc1)CC(C)(C)C + [H] (hydrogen atom)	469